# Calculated binding of pairs of molecules (gas phase, best geometry found, against the relaxed molecules far apart, machine-learned potential, ±0.1 kcal/mol)

pair,energy gained on contact (kcal/mol),closest contact
C#CC[N+](=O)[O-] with Cc1ccccc1,7.4,H···C 2.68 Å
[C-]#[N+]CCCO with CC=O,8.5,H···O 1.91 Å
CC(=O)/C=N/O with c1ccsc1,4.9,H···C 2.31 Å
NCB(O)O with NC=O,11.2,H···O 1.76 Å
O[SiH2]OCS with N,9.8,H···N 1.83 Å
O/C=C/C1CC1 with c1ccncc1,8.5,H···N 1.84 Å
N#Cc1ccccc1 with CC(C)(C)C,3.0,H···H 2.83 Å
C#C[C@@H](C)C=O with CC(N)=O,8.4,O···H 2.05 Å
[C-]#N with CP,7.4,N···H 2.33 Å
FC(F)/C=C/Cl with Clc1ccccc1,4.5,H···C 2.84 Å
CC(C)C[P@@H]F with CC,2.0,H···H 2.35 Å
CC[C@@H](N)O with Oc1ccccc1,8.2,O···H 1.82 Å